# Calculated enthalpies of isomers (isolated molecules, 298.15 K)

## C7H14NO2P (±0.2 kcal/mol)

isomer	ΔH relative to the lowest isomer listed (kcal/mol)
CP(C)/C=C\C(=O)OCCN	1.5
CP(C)/C=C/C(=O)OCCN	0.0

## C5H9N3O4 (±0.5 kcal/mol)

isomer	ΔH relative to the lowest isomer listed (kcal/mol)
CC(=O)NCC(=O)NC[N+](=O)[O-]	79.0
CC(=O)[C@H](N)C(=O)NC[N+](=O)[O-]	91.2
CC(=O)CNC(=O)[C@H](N)[N+](=O)[O-]	93.1
C[C@H](C(N)=O)C(=O)NC[N+](=O)[O-]	75.4
NC(=O)CNC(=O)NCC(=O)O	0.0
NC(=O)[C@H](N)C(=O)NCC(=O)O	1.6

## C12H15BO3 (±0.3 kcal/mol)

isomer	ΔH relative to the lowest isomer listed (kcal/mol)
COc1ccc(/C=C(\B(O)O)C2CC2)cc1	1.3
COc1ccc(/C=C(/B(O)O)C2CC2)cc1	0.0

## C9H12BrNO (±0.5 kcal/mol)

isomer	ΔH relative to the lowest isomer listed (kcal/mol)
Nc1ccc(C[C@H](Br)CO)cc1	0.0
CN(C)c1cccc(OCBr)c1	23.5
CN(C)COc1cccc(Br)c1	22.7
CC(C)(C)c1ncc(O)cc1Br	7.6
COc1ccc([C@H](Br)CN)cc1	13.7
COC[C@H](Br)c1ccc(N)cc1	13.1
C[C@H](CBr)Oc1ccc(N)cc1	7.8

## C5H11FN2 (±0.18 kcal/mol)

isomer	ΔH relative to the lowest isomer listed (kcal/mol)
C/N=C(/CF)N(C)C	2.0
C/N=C(\CF)N(C)C	0.0

## C5H5N3O4 (±0.5 kcal/mol)

isomer	ΔH relative to the lowest isomer listed (kcal/mol)
NC(=O)N1C(=O)CC(=O)NC1=O	0.0
COC(=O)c1cc([N+](=O)[O-])n[nH]1	117.1
COC(=O)c1nc([N+](=O)[O-])c[nH]1	104.8
CC(=O)Oc1nc([N+](=O)[O-])c[nH]1	102.7
CC(=O)Oc1cc([N+](=O)[O-])n[nH]1	118.4
CC(=O)Oc1cc([N+](=O)[O-])[nH]n1	118.2
O=C(Nc1ccco1)N[N+](=O)[O-]	122.1
[N-]=[N+]=NC(=O)CC(=O)OCC=O	84.1
NC(=O)c1ccc(N[N+](=O)[O-])o1	120.2
COC(=O)c1c[nH]c([N+](=O)[O-])n1	107.2
CC(=O)Oc1c[nH]c([N+](=O)[O-])n1	105.7
COC(=O)c1cc([N+](=O)[O-])[nH]n1	119.5

## C14H25N5S (±0.9 kcal/mol)

isomer	ΔH relative to the lowest isomer listed (kcal/mol)
C=C[C@H]1CCC[C@]([C@@H](N)C(C)C)(N(C)c2cnn[nH]2)S1	11.4
CC(C)(C)[C@]12CNCN[C@H]1CCN[C@H]2Sc1cc[nH]n1	0.0

## C12H23N5SSi (±0.3 kcal/mol)

isomer	ΔH relative to the lowest isomer listed (kcal/mol)
CS[C@H]1CCCN1/C=C\n1nnc(C[Si](C)(C)C)n1	3.2
CS[C@H]1CCCN1/C=C/n1nnc(C[Si](C)(C)C)n1	0.0